Bonds broken and formed (computed, isolated molecules, 298.15 K, bond dissociation enthalpies in kJ/mol, ±2 kJ/mol)

C=CC(OC=N)Oc1ccccc1 + water, O -> phenol, Oc1ccccc1 + C=CC(O)OC=N; broken C-O in C=CC(OC=N)Oc1ccccc1 423.4, O-H in water, O 496.4; formed C-O in phenol, Oc1ccccc1 465.9, O-H in C=CC(O)OC=N 459.0; ΔH 919.8 - 924.9 = -5.1 kJ/mol